**Bond dissociation enthalpies, computed (gas phase, 298.15 K, ±0.02 eV)**

C1CCC2NCC2OC1:

| bond | radicals formed | bond dissociation enthalpy (eV) |
| --- | --- | --- |
| C-H | [CH]1CCC2NCC2OC1 + [H] | 4.323 |
| C-H | [CH]1CCCOC2CNC12 + [H] | 4.281 |
| C-H | [CH]1CCOC2CNC2C1 + [H] | 4.257 |
| C-H | [CH]1CCCC2NCC2O1 + [H] | 4.172 |
| C-H | C1CCC2NC[C]2OC1 + [H] | 4.139 |
| C-H | [CH]1NC2CCCCOC12 + [H] | 4.073 |
| N-H | C1CCC2[N]CC2OC1 + [H] | 4.073 |
| C-H | C1CC[C]2NCC2OC1 + [H] | 4.059 |

COCCOC=CCO:

| bond | radicals formed | bond dissociation enthalpy (eV) |
| --- | --- | --- |
| C-H | COCCOC=[C]CO + [H] | 4.812 |
| C-H | COCCO[C]=CCO + [H] | 4.671 |
| O-H | COCCOC=CC[O] + [H] | 4.596 |
| C-O | COCC[O] + [CH]=CCO | 4.370 |
| C-C | [CH]=COCCOC + [CH2]O | 4.298 |
| C-H | COC[CH]OC=CCO + [H] | 4.237 |
| C-H | [CH2]OCCOC=CCO + [H] | 4.191 |
| C-H | CO[CH]COC=CCO + [H] | 4.148 |
| C-O | C[O] + [CH2]COC=CCO | 3.728 |
| C-C | [CH2]OC + [CH2]OC=CCO | 3.682 |
| C-O | [CH3] + [O]CCOC=CCO | 3.633 |
| C-H | COCCOC=C[CH]O + [H] | 3.425 |
| C-O | [CH2]C=COCCOC + [OH] | 3.424 |
| C-O | [CH2]COC + [O]C=CCO | 2.797 |

C[SiH2][SiH3]:

| bond | radicals formed | bond dissociation enthalpy (eV) |
| --- | --- | --- |
| C-H | [CH2][SiH2][SiH3] + [H] | 4.358 |
| Si-H | C[SiH][SiH3] + [H] | 3.895 |
| Si-H | C[SiH2][SiH2] + [H] | 3.842 |
| C-Si | [CH3] + [SiH2][SiH3] | 3.712 |
| Si-Si | C[SiH2] + [SiH3] | 3.360 |